Isomers of C10H8S, computed (isolated molecules, 298.15 K, from a machine-learned potential, ±0.02 eV)

| isomer | ΔH relative to the lowest isomer listed (eV) |
| --- | --- |
| C#CCC1=C[C@H]1c1cccs1 | 4.693 |
| C#CCc1ccc(C#CC)s1 | 3.768 |
| C#C/C=C\C=C\c1cccs1 | 2.959 |
| c1ccc2c3c(sc2c1)CC3 | 1.455 |
| 1-mercaptonaphthalene, Sc1cccc2ccccc12 | 0.027 |
| Sc1ccc2ccccc2c1 | 0.000 |